# Calculated isomers of C13H14F4O (gas phase, 298.15 K, ±0.012 eV)

isomer: relative enthalpy (eV)
Fc1ccc([C@@H]2CC[C@H](OC(F)(F)F)CC2)cc1: 0.001
Fc1ccc([C@@H]2CC[C@@H](OC(F)(F)F)CC2)cc1: 0.000